# Computed bond dissociation enthalpy by substituent (gas phase, 298.15 K, ±2 kJ/mol)

{"substituent": "cyclopropyl", "molecule": "COCSCC1CC1", "product": "CO[CH]SCC1CC1 + [H]", "bond_dissociation_enthalpy_kj_per_mol": 393}
{"substituent": "cyano", "molecule": "COCSCC#N", "product": "CO[CH]SCC#N + [H]", "bond_dissociation_enthalpy_kj_per_mol": 391}
{"substituent": "ethyl", "molecule": "CCCSCOC", "product": "CCCS[CH]OC + [H]", "bond_dissociation_enthalpy_kj_per_mol": 389}
{"substituent": "aminomethyl", "molecule": "COCSCCN", "product": "CO[CH]SCCN + [H]", "bond_dissociation_enthalpy_kj_per_mol": 389}
{"substituent": "methoxy", "molecule": "COCSCOC", "product": "CO[CH]SCOC + [H]", "bond_dissociation_enthalpy_kj_per_mol": 398}
{"substituent": "nitro", "molecule": "COCSC[N+](=O)[O-]", "product": "CO[CH]SC[N+](=O)[O-] + [H]", "bond_dissociation_enthalpy_kj_per_mol": 390}
{"substituent": "benzyl", "molecule": "COCSCCc1ccccc1", "product": "CO[CH]SCCc1ccccc1 + [H]", "bond_dissociation_enthalpy_kj_per_mol": 389}
{"substituent": "trifluoromethyl", "molecule": "COCSCC(F)(F)F", "product": "CO[CH]SCC(F)(F)F + [H]", "bond_dissociation_enthalpy_kj_per_mol": 393}

{"substituent": "methylperoxy", "molecule": "COOCC(=O)C[N+](=O)[O-]", "product": "COOCC(=O)[CH][N+](=O)[O-] + [H]", "bond_dissociation_enthalpy_kj_per_mol": 407}
{"substituent": "trifluoromethyl", "molecule": "O=C(C[N+](=O)[O-])CC(F)(F)F", "product": "O=C([CH][N+](=O)[O-])CC(F)(F)F + [H]", "bond_dissociation_enthalpy_kj_per_mol": 400}
{"substituent": "acetyl", "molecule": "CC(=O)CC(=O)C[N+](=O)[O-]", "product": "CC(=O)CC(=O)[CH][N+](=O)[O-] + [H]", "bond_dissociation_enthalpy_kj_per_mol": 397}
{"substituent": "hydroxy", "molecule": "O=C(CO)C[N+](=O)[O-]", "product": "O=C([CH][N+](=O)[O-])CO + [H]", "bond_dissociation_enthalpy_kj_per_mol": 399}
{"substituent": "nitrooxy", "molecule": "O=C(CO[N+](=O)[O-])C[N+](=O)[O-]", "product": "O=C([CH][N+](=O)[O-])CO[N+](=O)[O-] + [H]", "bond_dissociation_enthalpy_kj_per_mol": 398}
{"substituent": "amino", "molecule": "NCC(=O)C[N+](=O)[O-]", "product": "NCC(=O)[CH][N+](=O)[O-] + [H]", "bond_dissociation_enthalpy_kj_per_mol": 401}
{"substituent": "methoxy", "molecule": "COCC(=O)C[N+](=O)[O-]", "product": "COCC(=O)[CH][N+](=O)[O-] + [H]", "bond_dissociation_enthalpy_kj_per_mol": 405}
{"substituent": "isopropyl", "molecule": "CC(C)CC(=O)C[N+](=O)[O-]", "product": "CC(C)CC(=O)[CH][N+](=O)[O-] + [H]", "bond_dissociation_enthalpy_kj_per_mol": 404}

{"substituent": "fluoro", "molecule": "O=C(NCF)c1cccc(F)c1", "product": "O=[C]c1cccc(F)c1 + [NH]CF", "bond_dissociation_enthalpy_kj_per_mol": 398}
{"substituent": "methylthio", "molecule": "CSc1cccc(C(=O)NCF)c1", "product": "CSc1cccc([C]=O)c1 + [NH]CF", "bond_dissociation_enthalpy_kj_per_mol": 390}
{"substituent": "vinyl", "molecule": "C=Cc1cccc(C(=O)NCF)c1", "product": "C=Cc1cccc([C]=O)c1 + [NH]CF", "bond_dissociation_enthalpy_kj_per_mol": 390}
{"substituent": "ethyl", "molecule": "CCc1cccc(C(=O)NCF)c1", "product": "CCc1cccc([C]=O)c1 + [NH]CF", "bond_dissociation_enthalpy_kj_per_mol": 394}
{"substituent": "acetyl", "molecule": "CC(=O)c1cccc(C(=O)NCF)c1", "product": "CC(=O)c1cccc([C]=O)c1 + [NH]CF", "bond_dissociation_enthalpy_kj_per_mol": 399}
{"substituent": "nitro", "molecule": "O=C(NCF)c1cccc([N+](=O)[O-])c1", "product": "O=[C]c1cccc([N+](=O)[O-])c1 + [NH]CF", "bond_dissociation_enthalpy_kj_per_mol": 401}
{"substituent": "acetoxy", "molecule": "CC(=O)Oc1cccc(C(=O)NCF)c1", "product": "CC(=O)Oc1cccc([C]=O)c1 + [NH]CF", "bond_dissociation_enthalpy_kj_per_mol": 400}
{"substituent": "acetamido", "molecule": "CC(=O)Nc1cccc(C(=O)NCF)c1", "product": "CC(=O)Nc1cccc([C]=O)c1 + [NH]CF", "bond_dissociation_enthalpy_kj_per_mol": 400}